Proton affinities of CC(C)C1CC(=O)N(Br)C1, computed (isolated molecules, 298.15 K, ±0.5 kcal/mol)

ion formed: atom | proton affinity (kcal/mol)
- CC(C)C1CC(=[OH+])N(Br)C1: O | 212.5